Isomers (calculated, isolated molecules, 298.15 K)

C10H11BrO2S (±0.6 kcal/mol)

| isomer | ΔH relative to the lowest isomer listed (kcal/mol) |
| --- | --- |
| COc1ccc(CSC(=O)CBr)cc1 | 0.0 |
| CS(=O)(=O)C/C=C/c1cccc(Br)c1 | 6.1 |
| COc1ccc(CC(=S)OCBr)cc1 | 12.6 |
| COc1ccc(COC(=S)CBr)cc1 | 12.6 |
| CS(=O)(=O)c1ccc(C2CC2)cc1Br | 19.6 |

C8H10O5 (±0.2 kcal/mol)

| isomer | ΔH relative to the lowest isomer listed (kcal/mol) |
| --- | --- |
| COC(=O)CC(=O)/C=C/CC(=O)O | 0.0 |
| COC(=O)CC(=O)/C=C\CC(=O)O | 1.7 |

C7H7NO2S (±0.5 kcal/mol)

| isomer | ΔH relative to the lowest isomer listed (kcal/mol) |
| --- | --- |
| COC(=O)c1cccc(S)n1 | 0.0 |
| COC(=O)c1ncccc1S | 3.5 |
| C=Cc1nc(C(=O)OC)cs1 | 11.4 |
| C=Cc1csc(C(=O)OC)n1 | 12.7 |
| C#C[C@@H]1C(=O)NC(=O)[C@H]1SC | 25.1 |
| C#Cc1ccc(S(C)(=O)=O)[nH]1 | 52.3 |

C11H13NO2 (±0.6 kcal/mol)

| isomer | ΔH relative to the lowest isomer listed (kcal/mol) |
| --- | --- |
| C=Cc1c(CN)cccc1OC(C)=O | 0.0 |
| C=Cc1c(C(=O)O)cccc1N(C)C | 3.1 |
| C#Cc1cc(C(N)=O)c(C(C)(C)C)o1 | 24.1 |

C14H21N5OS (±0.3 kcal/mol)

| isomer | ΔH relative to the lowest isomer listed (kcal/mol) |
| --- | --- |
| c1nc(/N=N/[C@@H]2C[C@@H]3CCN[C@]34CCCC[C@@H]4CS2)no1 | 0.0 |
| c1nc(/N=N/[C@@H]2C[C@@H]3CCN[C@@]34CCCC[C@H]4CS2)no1 | 1.2 |
| c1nc(/N=N\[C@@H]2C[C@@H]3CCN[C@@]34CCCC[C@H]4CS2)no1 | 10.9 |

C7H12O4S (±0.2 kcal/mol)

| isomer | ΔH relative to the lowest isomer listed (kcal/mol) |
| --- | --- |
| COC(=O)C/C=C/CS(C)(=O)=O | 0.0 |
| COC(=O)C/C=C\CS(C)(=O)=O | 1.2 |

C9H10FN (±0.2 kcal/mol)

| isomer | ΔH relative to the lowest isomer listed (kcal/mol) |
| --- | --- |
| C/N=C(\C)c1ccc(F)cc1 | 0.0 |
| C/N=C(/C)c1ccc(F)cc1 | 1.5 |

C10H9F3N2O (±0.3 kcal/mol)

| isomer | ΔH relative to the lowest isomer listed (kcal/mol) |
| --- | --- |
| Nc1ccc(/C=N/C(=O)CC(F)(F)F)cc1 | 0.0 |
| Nc1ccc(/C=N\C(=O)CC(F)(F)F)cc1 | 3.3 |